Conformers, calculated (isolated molecules, atoms numbered as in the SMILES, hydrogens last, ±0.004 eV)

C=C[C@@H](S/C=C/c1cccs1)[S@@](C)=O

{"conformer": "1", "shape": "C1-C2-C3-S4 125°; C2-C3-S4-C5 -163°; C3-S4-C5-C6 136°; C5-C6-C7-C8 176°; C2-C3-S12-C13 72°", "relative_energy_ev": 0.000}
{"conformer": "2", "shape": "C1-C2-C3-S4 124°; C2-C3-S4-C5 -163°; C3-S4-C5-C6 139°; C5-C6-C7-C8 -14°; C2-C3-S12-C13 71°", "relative_energy_ev": 0.029}
{"conformer": "3", "shape": "C1-C2-C3-S4 6°; C2-C3-S4-C5 -161°; C3-S4-C5-C6 141°; C5-C6-C7-C8 -18°; C2-C3-S12-C13 -55°", "relative_energy_ev": 0.030}
{"conformer": "4", "shape": "C1-C2-C3-S4 5°; C2-C3-S4-C5 -168°; C3-S4-C5-C6 -157°; C5-C6-C7-C8 -18°; C2-C3-S12-C13 -58°", "relative_energy_ev": 0.043}
{"conformer": "5", "shape": "C1-C2-C3-S4 116°; C2-C3-S4-C5 -74°; C3-S4-C5-C6 -138°; C5-C6-C7-C8 -174°; C2-C3-S12-C13 171°", "relative_energy_ev": 0.063}

C=C[C@@H](S/C=C/c1cccs1)[S@](C)=O

{"conformer": "1", "shape": "C1-C2-C3-S4 2°; C2-C3-S4-C5 -156°; C3-S4-C5-C6 138°; C5-C6-C7-C8 175°; C2-C3-S12-C13 -69°", "relative_energy_ev": 0.000}
{"conformer": "2", "shape": "C1-C2-C3-S4 117°; C2-C3-S4-C5 50°; C3-S4-C5-C6 -136°; C5-C6-C7-C8 -175°; C2-C3-S12-C13 58°", "relative_energy_ev": 0.002}
{"conformer": "3", "shape": "C1-C2-C3-S4 8°; C2-C3-S4-C5 63°; C3-S4-C5-C6 169°; C5-C6-C7-C8 -179°; C2-C3-S12-C13 160°", "relative_energy_ev": 0.018}
{"conformer": "4", "shape": "C1-C2-C3-S4 146°; C2-C3-S4-C5 -162°; C3-S4-C5-C6 141°; C5-C6-C7-C8 -15°; C2-C3-S12-C13 -61°", "relative_energy_ev": 0.020}
{"conformer": "5", "shape": "C1-C2-C3-S4 9°; C2-C3-S4-C5 64°; C3-S4-C5-C6 161°; C5-C6-C7-C8 8°; C2-C3-S12-C13 161°", "relative_energy_ev": 0.061}

C=C[C@@H](S/C=C\c1cccs1)[S@](C)=O

{"conformer": "1", "shape": "C1-C2-C3-S4 10°; C2-C3-S4-C5 59°; C3-S4-C5-C6 -172°; C5-C6-C7-C8 -10°; C2-C3-S12-C13 160°", "relative_energy_ev": 0.000}
{"conformer": "2", "shape": "C1-C2-C3-S4 145°; C2-C3-S4-C5 -162°; C3-S4-C5-C6 162°; C5-C6-C7-C8 17°; C2-C3-S12-C13 -63°", "relative_energy_ev": 0.008}
{"conformer": "3", "shape": "C1-C2-C3-S4 1°; C2-C3-S4-C5 -159°; C3-S4-C5-C6 162°; C5-C6-C7-C8 15°; C2-C3-S12-C13 -71°", "relative_energy_ev": 0.013}
{"conformer": "4", "shape": "C1-C2-C3-S4 117°; C2-C3-S4-C5 55°; C3-S4-C5-C6 -158°; C5-C6-C7-C8 -20°; C2-C3-S12-C13 62°", "relative_energy_ev": 0.028}
{"conformer": "5", "shape": "C1-C2-C3-S4 117°; C2-C3-S4-C5 55°; C3-S4-C5-C6 -161°; C5-C6-C7-C8 -20°; C2-C3-S12-C13 62°", "relative_energy_ev": 0.028}

C=C[C@@H](S/C=C/c1cccs1)[N+](=O)[O-]

{"conformer": "1", "shape": "C1-C2-C3-S4 118°; C2-C3-S4-C5 49°; C3-S4-C5-C6 -130°; C5-C6-C7-C8 -176°; C2-C3-N12-O13 133°", "relative_energy_ev": 0.000}
{"conformer": "2", "shape": "C1-C2-C3-S4 116°; C2-C3-S4-C5 -178°; C3-S4-C5-C6 -130°; C5-C6-C7-C8 -176°; C2-C3-N12-O13 136°", "relative_energy_ev": 0.006}
{"conformer": "3", "shape": "C1-C2-C3-S4 113°; C2-C3-S4-C5 51°; C3-S4-C5-C6 123°; C5-C6-C7-C8 175°; C2-C3-N12-O13 -42°", "relative_energy_ev": 0.033}
{"conformer": "4", "shape": "C1-C2-C3-S4 113°; C2-C3-S4-C5 -84°; C3-S4-C5-C6 126°; C5-C6-C7-C8 177°; C2-C3-N12-O13 115°", "relative_energy_ev": 0.078}
{"conformer": "5", "shape": "C1-C2-C3-S4 116°; C2-C3-S4-C5 -74°; C3-S4-C5-C6 -131°; C5-C6-C7-C8 -173°; C2-C3-N12-O13 115°", "relative_energy_ev": 0.078}

C=C[C@@H](S/C=C\c1cccs1)[N+](=O)[O-]

{"conformer": "1", "shape": "C1-C2-C3-S4 121°; C2-C3-S4-C5 -170°; C3-S4-C5-C6 171°; C5-C6-C7-C8 13°; C2-C3-N12-O13 -42°", "relative_energy_ev": 0.000}
{"conformer": "2", "shape": "C1-C2-C3-S4 118°; C2-C3-S4-C5 -169°; C3-S4-C5-C6 166°; C5-C6-C7-C8 17°; C2-C3-N12-O13 141°", "relative_energy_ev": 0.001}
{"conformer": "3", "shape": "C1-C2-C3-S4 119°; C2-C3-S4-C5 -173°; C3-S4-C5-C6 -167°; C5-C6-C7-C8 -16°; C2-C3-N12-O13 -43°", "relative_energy_ev": 0.002}
{"conformer": "4", "shape": "C1-C2-C3-S4 118°; C2-C3-S4-C5 53°; C3-S4-C5-C6 -159°; C5-C6-C7-C8 -19°; C2-C3-N12-O13 -42°", "relative_energy_ev": 0.015}
{"conformer": "5", "shape": "C1-C2-C3-S4 19°; C2-C3-S4-C5 55°; C3-S4-C5-C6 -165°; C5-C6-C7-C8 -15°; C2-C3-N12-O13 142°", "relative_energy_ev": 0.025}

C=C[C@@H](S/C=C/c1cccs1)c1ccc(F)cc1

{"conformer": "1", "shape": "C1-C2-C3-S4 111°; C2-C3-S4-C5 173°; C3-S4-C5-C6 139°; C5-C6-C7-C8 176°; C2-C3-C12-C13 116°", "relative_energy_ev": 0.000}
{"conformer": "2", "shape": "C1-C2-C3-S4 113°; C2-C3-S4-C5 -58°; C3-S4-C5-C6 150°; C5-C6-C7-C8 176°; C2-C3-C12-C13 122°", "relative_energy_ev": 0.007}
{"conformer": "3", "shape": "C1-C2-C3-S4 -127°; C2-C3-S4-C5 -174°; C3-S4-C5-C6 145°; C5-C6-C7-C8 -11°; C2-C3-C12-C13 109°", "relative_energy_ev": 0.040}
{"conformer": "4", "shape": "C1-C2-C3-S4 -126°; C2-C3-S4-C5 -173°; C3-S4-C5-C6 -143°; C5-C6-C7-C8 17°; C2-C3-C12-C13 103°", "relative_energy_ev": 0.053}